Relaxed molecules: calculated positions (Å); atoms in the order of the SMILES, hydrogens last

31
C13H13NO4
O -1.111 3.014 0.820
C -0.093 3.242 0.221
O 0.642 4.351 0.430
C 0.549 2.344 -0.808
C -0.410 1.370 -1.415
C -0.508 0.074 -1.101
C 0.337 -0.554 -0.053
C 0.259 -0.119 1.274
C 1.031 -0.716 2.263
C 1.878 -1.752 1.906
N 2.698 -2.387 2.944
O 3.422 -3.313 2.606
O 2.608 -1.953 4.083
C 1.977 -2.213 0.602
C 1.195 -1.610 -0.373
C -1.497 -0.839 -1.737
C -2.743 -0.330 -2.393
C -2.835 -1.037 -1.068
H 0.195 4.849 1.126
H 1.369 1.834 -0.299
H 1.000 2.978 -1.571
H -1.070 1.764 -2.178
H -0.418 0.686 1.526
H 0.980 -0.397 3.292
H 2.654 -3.020 0.371
H 1.262 -1.955 -1.395
H -1.068 -1.737 -2.164
H -2.923 0.733 -2.395
H -3.092 -0.850 -3.272
H -3.250 -2.032 -1.040
H -3.036 -0.425 -0.201

Bonds of each atom but hydrogen, with their lengths:
O1: C2 1.203
C2: O1 1.203, O3 1.347, C4 1.509
O3: C2 1.347, H19 0.966
C4: C2 1.509, C5 1.496, H20 1.092, H21 1.090
C5: C4 1.496, C6 1.337, H22 1.083
C6: C5 1.337, C7 1.486, C16 1.489
C7: C6 1.486, C8 1.399, C15 1.398
C8: C7 1.399, C9 1.389, H23 1.082
C9: C8 1.389, C10 1.385, H24 1.079
C10: C9 1.385, N11 1.467, C14 1.387
N11: C10 1.467, O12 1.223, O13 1.222
O12: N11 1.223
O13: N11 1.222
C14: C10 1.387, C15 1.388, H25 1.078
C15: C7 1.398, C14 1.388, H26 1.081
C16: C6 1.489, C17 1.497, C18 1.509, H27 1.083
C17: C16 1.497, C18 1.505, H28 1.078, H29 1.079
C18: C16 1.509, C17 1.505, H30 1.078, H31 1.080

Double bonds: O1=C2, C5=C6, N11=O12
Aromatic bonds: C7:C8, C7:C15, C8:C9, C9:C10, C10:C14, C14:C15

C5=C6 Z: C4 and C7 on the same side

SMILES: O=C(O)C/C=C(\c1ccc([N+](=O)[O-])cc1)C1CC1

---

33
C13H15NO3S
C -1.348 -2.472 3.326
S -1.539 -0.747 2.867
O -0.623 0.019 3.747
C -0.696 -0.860 1.232
C -1.478 -1.730 0.298
C -2.175 -1.247 -0.736
C -2.242 0.210 -1.073
C -1.819 1.078 0.104
C -0.513 0.577 0.738
C 0.653 0.747 -0.211
C 1.230 2.017 -0.317
C 2.282 2.261 -1.186
C 2.755 1.211 -1.958
N 3.869 1.452 -2.881
O 4.257 0.512 -3.561
O 4.342 2.579 -2.917
C 2.214 -0.061 -1.879
C 1.161 -0.284 -1.001
H -1.977 -3.099 2.698
H -0.298 -2.749 3.246
H -1.673 -2.542 4.361
H 0.274 -1.302 1.474
H -1.455 -2.797 0.472
H -2.695 -1.942 -1.384
H -1.597 0.401 -1.937
H -3.254 0.471 -1.387
H -1.700 2.115 -0.209
H -2.602 1.057 0.865
H -0.294 1.192 1.614
H 0.856 2.822 0.301
H 2.739 3.234 -1.269
H 2.614 -0.850 -2.496
H 0.731 -1.274 -0.942

Bonds of each atom but hydrogen, with their lengths:
C1: S2 1.795, H19 1.088, H20 1.089, H21 1.087
S2: C1 1.795, O3 1.483, C4 1.843
O3: S2 1.483
C4: S2 1.843, C5 1.497, C9 1.531, H22 1.093
C5: C4 1.497, C6 1.337, H23 1.081
C6: C5 1.337, C7 1.497, H24 1.083
C7: C6 1.497, C8 1.522, H25 1.095, H26 1.091
C8: C7 1.522, C9 1.536, H27 1.090, H28 1.092
C9: C4 1.531, C8 1.536, C10 1.513, H29 1.093
C10: C9 1.513, C11 1.399, C18 1.395
C11: C10 1.399, C12 1.386, H30 1.082
C12: C11 1.386, C13 1.386, H31 1.078
C13: C12 1.386, N14 1.467, C17 1.385
N14: C13 1.467, O15 1.223, O16 1.223
O15: N14 1.223
O16: N14 1.223
C17: C13 1.385, C18 1.389, H32 1.079
C18: C10 1.395, C17 1.389, H33 1.081

Double bonds: S2=O3, C5=C6, N14=O15
Aromatic bonds: C10:C11, C10:C18, C11:C12, C12:C13, C13:C17, C17:C18

SMILES: C[S@@](=O)[C@H]1C=CCC[C@@H]1c1ccc([N+](=O)[O-])cc1